## Reaction energies, computed (isolated molecules, 298.15 K, ±0.6 kcal/mol)

reaction                                                                                    ΔH (kcal/mol)  Gibbs energy of reaction (kcal/mol)
C=Cc1cocc1S(C)(=O)=O + Cl (hydrogen chloride) → CC(Cl)c1cocc1S(C)(=O)=O                     -15.5          -4.9
C=CC1CCN(C(C)=O)C(=O)C1 + O (water) → CC(=O)N1CCC(CCO)CC1=O                                 -8.2           3.0
C#Cc1cscc1[N+](=O)[O-] + [H][H] (hydrogen) → C=Cc1cscc1[N+](=O)[O-]                         -42.7          -33.7
NC1NC(=O)C1C1CCC1 + [H][H] (hydrogen) → CCC(C)C1C(=O)NC1N                                   -34.6          -27.2
C#CC1CCCCC1CC + [H][H] (hydrogen) → C=CC1CCCCC1CC                                           -39.4          -30.9
CNC(=O)NC[N+](=O)[O-] + ClCl (chlorine) → O=C(NCCl)NC[N+](=O)[O-] + Cl (hydrogen chloride)  -29.2          -27.6
COC(=O)CCCCCN(C)C + ClCl (chlorine) → COC(=O)CCCCC(Cl)N(C)C + Cl (hydrogen chloride)        -36.9          -35.9
CCC1SC1NC(C)=O + C (methane) → CC (ethane) + CC(=O)NC1SC1C                                  3.4            2.5